**Conformers (calculated, isolated molecules, atoms numbered as in the SMILES, hydrogens last, machine-learned potential, ±0.1 kcal/mol)**

**CCOS(C)(=O)=O**

| conformer | shape | energy above the lowest (kcal/mol) |
| --- | --- | --- |
| 1 | C1-C2-O3-S4 180°; C2-O3-S4-C5 180° | 0.00 |
| 2 | C1-C2-O3-S4 -101°; C2-O3-S4-C5 174° | 0.60 |

**N#CC[C@@H](Br)CC(F)F**

| conformer | shape | energy above the lowest (kcal/mol) |
| --- | --- | --- |
| 1 | C2-C3-C4-Br5 176°; C3-C4-C6-C7 176°; C4-C6-C7-F8 -59° | 0.00 |
| 2 | C2-C3-C4-Br5 -69°; C3-C4-C6-C7 67°; C4-C6-C7-F8 51° | 0.77 |
| 3 | C2-C3-C4-Br5 63°; C3-C4-C6-C7 174°; C4-C6-C7-F8 -60° | 0.83 |
| 4 | C2-C3-C4-Br5 67°; C3-C4-C6-C7 -62°; C4-C6-C7-F8 67° | 1.52 |
| 5 | C2-C3-C4-Br5 -68°; C3-C4-C6-C7 73°; C4-C6-C7-F8 -66° | 2.06 |

**COC(=O)CN(C)C(=O)CC1CC1**

| conformer | shape | energy above the lowest (kcal/mol) |
| --- | --- | --- |
| 1 | C1-O2-C3-O4 1°; O2-C3-C5-N6 174°; C3-C5-N6-C7 79°; C5-N6-C8-O9 -11°; N6-C8-C10-C11 -179° | 0.00 |
| 2 | C1-O2-C3-O4 -1°; O2-C3-C5-N6 -173°; C3-C5-N6-C7 -79°; C5-N6-C8-O9 10°; N6-C8-C10-C11 -172° | 0.01 |
| 3 | C1-O2-C3-O4 1°; O2-C3-C5-N6 173°; C3-C5-N6-C7 80°; C5-N6-C8-O9 -9°; N6-C8-C10-C11 77° | 0.30 |
| 4 | C1-O2-C3-O4 -3°; O2-C3-C5-N6 -1°; C3-C5-N6-C7 82°; C5-N6-C8-O9 -7°; N6-C8-C10-C11 -83° | 1.11 |

**CC(C)(CO)C(=O)O**

| conformer | shape | energy above the lowest (kcal/mol) |
| --- | --- | --- |
| 1 | C1-C2-C4-O5 -179°; C2-C4-O5-H17 -68°; C1-C2-C6-O7 -124°; C2-C6-O8-H18 179°; hydrogen bond O5-H···O7 2.13 Å | 0.00 |
| 2 | C1-C2-C4-O5 168°; C2-C4-O5-H17 60°; C1-C2-C6-O7 -17°; C2-C6-O8-H18 179° | 1.95 |
| 3 | C1-C2-C4-O5 -65°; C2-C4-O5-H17 66°; C1-C2-C6-O7 -3°; C2-C6-O8-H18 -179° | 2.44 |
| 4 | C1-C2-C4-O5 -62°; C2-C4-O5-H17 -169°; C1-C2-C6-O7 -10°; C2-C6-O8-H18 179° | 2.65 |
| 5 | C1-C2-C4-O5 61°; C2-C4-O5-H17 -179°; C1-C2-C6-O7 120°; C2-C6-O8-H18 -180° | 2.74 |

**C=CN(C)CC1CCC1**

| conformer | shape | energy above the lowest (kcal/mol) |
| --- | --- | --- |
| 1 | C1-C2-N3-C4 -7°; C2-N3-C5-C6 79°; N3-C5-C6-C7 -175° | 0.00 |
| 2 | C1-C2-N3-C4 7°; C2-N3-C5-C6 -74°; N3-C5-C6-C7 -179° | 0.12 |
| 3 | C1-C2-N3-C4 -7°; C2-N3-C5-C6 -104°; N3-C5-C6-C7 -50° | 1.39 |
| 4 | C1-C2-N3-C4 161°; C2-N3-C5-C6 -101°; N3-C5-C6-C7 -55° | 1.53 |

**CC(C)c1cnnc(NC(=O)c2cccc3ccccc23)c1**

| conformer | shape | energy above the lowest (kcal/mol) |
| --- | --- | --- |
| 1 | C1-C2-C4-C5 57°; N7-C8-N9-C10 174°; C8-N9-C10-O11 -2°; N9-C10-C12-C13 -45° | 0.00 |
| 2 | C1-C2-C4-C5 108°; N7-C8-N9-C10 -179°; C8-N9-C10-O11 -4°; N9-C10-C12-C13 132° | 0.49 |
| 3 | C1-C2-C4-C5 147°; N7-C8-N9-C10 179°; C8-N9-C10-O11 -3°; N9-C10-C12-C13 132° | 0.61 |
| 4 | C1-C2-C4-C5 74°; N7-C8-N9-C10 -179°; C8-N9-C10-O11 -3°; N9-C10-C12-C13 133° | 0.64 |
| 5 | C1-C2-C4-C5 17°; N7-C8-N9-C10 172°; C8-N9-C10-O11 -1°; N9-C10-C12-C13 131° | 1.23 |